**Computed bond dissociation enthalpies of O=CCBr (isolated molecules, 298.15 K, from a machine-learned potential, ±0.4 kcal/mol)**

bond: radicals formed, bond dissociation enthalpy (kcal/mol)
C-H: O=C[CH]Br + [H] (hydrogen atom), 90.7
C-H: O=[C]CBr + [H] (hydrogen atom), 88.7
C-C: [CH]=O (formyl radical) + [CH2]Br, 80.8
C-Br: [CH2]C=O + [Br] (bromine atom), 61.3